## Proton affinities, calculated (isolated molecules, 298.15 K, ±0.5 kcal/mol)

### C=Cc1cnccc1C(F)(F)F

| ion formed | atom | proton affinity (kcal/mol) |
| --- | --- | --- |
| C=Cc1c[nH+]ccc1C(F)(F)F | N | 216.5 |

### COC(=O)CNC(=O)c1cccc(C2CC2)c1

| ion formed | atom | proton affinity (kcal/mol) |
| --- | --- | --- |
| COC(=O)CNC(=[OH+])c1cccc(C2CC2)c1 | O | 220.8 |

### C=CCS(=O)(=O)NCC(N)=O

| ion formed | atom | proton affinity (kcal/mol) |
| --- | --- | --- |
| C=CCS(=O)(=O)NCC(N)=[OH+] | O | 214.6 |

### O=[N+]([O-])c1ccc(CO)cc1

| ion formed | atom | proton affinity (kcal/mol) |
| --- | --- | --- |
| O=[N+]([O-])c1ccc(C[OH2+])cc1 | O | 181.2 |

### O=C1CC(C(F)(F)F)CN1Cl

| ion formed | atom | proton affinity (kcal/mol) |
| --- | --- | --- |
| [OH+]=C1CC(C(F)(F)F)CN1Cl | O | 202.5 |